## Conformers, computed (isolated molecules, atoms numbered as in the SMILES, hydrogens last, machine-learned potential, ±0.4 kJ/mol)

### CC(=O)N[C@]1(S)C[C@H](N)[C@H](Sc2cnccn2)O1

| conformer | shape | ΔE (kJ/mol) |
| --- | --- | --- |
| 1 | C1-C2-N4-C5 -170°; C2-N4-C5-S6 67°; N4-C5-S6-H23 -63°; C7-C8-N9-H27 -176°; C8-C10-S11-C12 96° | 0.00 |
| 2 | C1-C2-N4-C5 178°; C2-N4-C5-S6 70°; N4-C5-S6-H23 -59°; C7-C8-N9-H27 49°; C8-C10-S11-C12 -165°; hydrogen bond N4-H···N17 2.05 Å | 1.52 |
| 3 | C1-C2-N4-C5 179°; C2-N4-C5-S6 69°; N4-C5-S6-H23 -60°; C7-C8-N9-H27 -57°; C8-C10-S11-C12 -165°; hydrogen bond N4-H···N17 2.07 Å | 1.62 |
| 4 | C1-C2-N4-C5 173°; C2-N4-C5-S6 -178°; N4-C5-S6-H23 81°; C7-C8-N9-H27 -62°; C8-C10-S11-C12 95° | 3.48 |
| 5 | C1-C2-N4-C5 -173°; C2-N4-C5-S6 68°; N4-C5-S6-H23 -61°; C7-C8-N9-H27 177°; C8-C10-S11-C12 180° | 5.91 |

### CC(=O)N[C@]1(S)C[C@@H](N)[C@H](Sc2cnccn2)O1

| conformer | shape | ΔE (kJ/mol) |
| --- | --- | --- |
| 1 | C1-C2-N4-C5 -172°; C2-N4-C5-S6 67°; N4-C5-S6-H23 -64°; C7-C8-N9-H27 46°; C8-C10-S11-C12 176° | 0.00 |
| 2 | C1-C2-N4-C5 174°; C2-N4-C5-S6 -178°; N4-C5-S6-H23 77°; C7-C8-N9-H27 59°; C8-C10-S11-C12 82° | 0.62 |
| 3 | C1-C2-N4-C5 -170°; C2-N4-C5-S6 68°; N4-C5-S6-H23 -57°; C7-C8-N9-H27 -170°; C8-C10-S11-C12 80° | 3.67 |
| 4 | C1-C2-N4-C5 -176°; C2-N4-C5-S6 67°; N4-C5-S6-H23 -69°; C7-C8-N9-H27 61°; C8-C10-S11-C12 -60° | 4.69 |
| 5 | C1-C2-N4-C5 -172°; C2-N4-C5-S6 69°; N4-C5-S6-H23 -67°; C7-C8-N9-H27 55°; C8-C10-S11-C12 -68° | 5.41 |

### O=C(NCc1cc2c(nn1)CCC2)Nc1ccc2ncccc2c1

| conformer | shape | ΔE (kJ/mol) |
| --- | --- | --- |
| 1 | O1-C2-N3-C4 -155°; C2-N3-C4-C5 -91°; N3-C4-C5-C6 -96°; O1-C2-N14-C15 -1°; C2-N14-C15-C16 -171°; hydrogen bond N14-H···N10 1.95 Å | 0.00 |
| 2 | O1-C2-N3-C4 -160°; C2-N3-C4-C5 -88°; N3-C4-C5-C6 -90°; O1-C2-N14-C15 -4°; C2-N14-C15-C16 23°; hydrogen bond N14-H···N10 1.97 Å | 3.31 |
| 3 | O1-C2-N3-C4 13°; C2-N3-C4-C5 77°; N3-C4-C5-C6 -95°; O1-C2-N14-C15 -2°; C2-N14-C15-C16 179° | 4.12 |
| 4 | O1-C2-N3-C4 -15°; C2-N3-C4-C5 -74°; N3-C4-C5-C6 122°; O1-C2-N14-C15 2°; C2-N14-C15-C16 -180° | 4.50 |
| 5 | O1-C2-N3-C4 -16°; C2-N3-C4-C5 -108°; N3-C4-C5-C6 154°; O1-C2-N14-C15 0°; C2-N14-C15-C16 -179° | 5.41 |

### CC[C@H](C#N)OC(C)=O

| conformer | shape | ΔE (kJ/mol) |
| --- | --- | --- |
| 1 | C1-C2-C3-C4 -63°; C2-C3-O6-C7 -86°; C3-O6-C7-C8 180° | 0.00 |
| 2 | C1-C2-C3-C4 -61°; C2-C3-O6-C7 -161°; C3-O6-C7-C8 -179° | 0.41 |
| 3 | C1-C2-C3-C4 60°; C2-C3-O6-C7 -87°; C3-O6-C7-C8 -180° | 0.82 |
| 4 | C1-C2-C3-C4 -176°; C2-C3-O6-C7 -159°; C3-O6-C7-C8 -179° | 0.86 |
| 5 | C1-C2-C3-C4 -62°; C2-C3-O6-C7 69°; C3-O6-C7-C8 179° | 8.76 |

### C[S@](=O)CC(=S)CCO

| conformer | shape | ΔE (kJ/mol) |
| --- | --- | --- |
| 1 | C1-S2-C4-C5 57°; S2-C4-C5-S6 -107°; C4-C5-C7-C8 -124°; C5-C7-C8-O9 56°; C7-C8-O9-H19 42°; hydrogen bond O9-H···O3 1.89 Å | 0.00 |
| 2 | C1-S2-C4-C5 52°; S2-C4-C5-S6 -114°; C4-C5-C7-C8 54°; C5-C7-C8-O9 -65°; C7-C8-O9-H19 -40°; hydrogen bond O9-H···O3 1.96 Å | 2.13 |
| 3 | C1-S2-C4-C5 179°; S2-C4-C5-S6 119°; C4-C5-C7-C8 -58°; C5-C7-C8-O9 63°; C7-C8-O9-H19 40°; hydrogen bond O9-H···O3 1.91 Å | 6.19 |
| 4 | C1-S2-C4-C5 61°; S2-C4-C5-S6 -82°; C4-C5-C7-C8 -66°; C5-C7-C8-O9 72°; C7-C8-O9-H19 -99°; hydrogen bond O9-H···O3 1.82 Å | 7.72 |
| 5 | C1-S2-C4-C5 58°; S2-C4-C5-S6 -104°; C4-C5-C7-C8 92°; C5-C7-C8-O9 -61°; C7-C8-O9-H19 -180° | 14.89 |

### N[C@]12CS[C@H]1CCC[C@@]2(B(O)O)C(F)F

| conformer | shape | ΔE (kJ/mol) |
| --- | --- | --- |
| 1 | H16-N1-C2-C3 49°; C8-C9-B10-O11 -132°; C9-B10-O11-H27 -10°; C9-B10-O12-H28 177°; C8-C9-C13-F14 63°; N1 on C2 equatorial; C3 on C2 axial; S4 on C5 axial; B10 on C9 axial; C13 on C9 equatorial; hydrogen bond O11-H···N1 1.78 Å | 0.00 |
| 2 | H16-N1-C2-C3 -66°; C8-C9-B10-O11 -138°; C9-B10-O11-H27 -5°; C9-B10-O12-H28 179°; C8-C9-C13-F14 -178°; N1 on C2 equatorial; C3 on C2 axial; S4 on C5 axial; B10 on C9 axial; C13 on C9 equatorial; hydrogen bond O11-H···N1 1.78 Å | 8.53 |
| 3 | H16-N1-C2-C3 55°; C8-C9-B10-O11 34°; C9-B10-O11-H27 178°; C9-B10-O12-H28 0°; C8-C9-C13-F14 -58°; N1 on C2 equatorial; C3 on C2 axial; S4 on C5 axial; B10 on C9 axial; C13 on C9 equatorial; hydrogen bond O12-H···N1 1.77 Å | 15.89 |
| 4 | H16-N1-C2-C3 53°; C8-C9-B10-O11 -46°; C9-B10-O11-H27 -176°; C9-B10-O12-H28 180°; C8-C9-C13-F14 175° | 39.90 |
| 5 | H16-N1-C2-C3 162°; C8-C9-B10-O11 159°; C9-B10-O11-H27 178°; C9-B10-O12-H28 -179°; C8-C9-C13-F14 -59° | 53.49 |